Conformers, calculated (gas phase, atoms numbered as in the SMILES, hydrogens last, from a machine-learned potential, ±0.1 kcal/mol)

O[C@H]1N[C@H]1c1ccco1:

{"conformer": "1", "shape": "H10-O1-C2-N3 -46°; N3-C4-C5-C6 0°", "energy_above_the_lowest_kcal_per_mol": 0.00}
{"conformer": "2", "shape": "H10-O1-C2-N3 -56°; N3-C4-C5-C6 -144°", "energy_above_the_lowest_kcal_per_mol": 1.46}
{"conformer": "3", "shape": "H10-O1-C2-N3 -22°; N3-C4-C5-C6 105°", "energy_above_the_lowest_kcal_per_mol": 1.50}
{"conformer": "4", "shape": "H10-O1-C2-N3 -112°; N3-C4-C5-C6 -52°", "energy_above_the_lowest_kcal_per_mol": 3.39}
{"conformer": "5", "shape": "H10-O1-C2-N3 89°; N3-C4-C5-C6 60°", "energy_above_the_lowest_kcal_per_mol": 3.43}

CS[C@H]1C[C@]2(F)NCS[C@]12S(=O)(=O)c1cc(F)nc([Si](C)(C)C)c1:

{"conformer": "1", "shape": "C1-S2-C3-C4 174°; S9-C10-S11-O12 169°; C10-S11-C14-C15 -90°; N18-C19-Si20-C21 3°", "energy_above_the_lowest_kcal_per_mol": 0.00}
{"conformer": "2", "shape": "C1-S2-C3-C4 168°; S9-C10-S11-O12 178°; C10-S11-C14-C15 -108°; N18-C19-Si20-C21 -179°", "energy_above_the_lowest_kcal_per_mol": 0.29}
{"conformer": "3", "shape": "C1-S2-C3-C4 175°; S9-C10-S11-O12 -70°; C10-S11-C14-C15 -87°; N18-C19-Si20-C21 -61°", "energy_above_the_lowest_kcal_per_mol": 1.56}
{"conformer": "4", "shape": "C1-S2-C3-C4 90°; S9-C10-S11-O12 54°; C10-S11-C14-C15 83°; N18-C19-Si20-C21 61°", "energy_above_the_lowest_kcal_per_mol": 3.16}

CS[C@H]1C[C@@]2(F)NCS[C@]12S(=O)(=O)c1cc(F)nc([Si](C)(C)C)c1:

{"conformer": "1", "shape": "C1-S2-C3-C4 166°; S9-C10-S11-O12 -179°; C10-S11-C14-C15 88°; N18-C19-Si20-C21 176°; hydrogen bond N7-H···O13 2.15 Å", "energy_above_the_lowest_kcal_per_mol": 0.00}
{"conformer": "2", "shape": "C1-S2-C3-C4 179°; S9-C10-S11-O12 -72°; C10-S11-C14-C15 -92°; N18-C19-Si20-C21 -60°", "energy_above_the_lowest_kcal_per_mol": 2.05}
{"conformer": "3", "shape": "C1-S2-C3-C4 179°; S9-C10-S11-O12 -71°; C10-S11-C14-C15 -92°; N18-C19-Si20-C21 176°", "energy_above_the_lowest_kcal_per_mol": 2.06}
{"conformer": "4", "shape": "C1-S2-C3-C4 174°; S9-C10-S11-O12 34°; C10-S11-C14-C15 -112°; N18-C19-Si20-C21 -179°", "energy_above_the_lowest_kcal_per_mol": 2.64}
{"conformer": "5", "shape": "C1-S2-C3-C4 179°; S9-C10-S11-O12 -71°; C10-S11-C14-C15 95°; N18-C19-Si20-C21 116°", "energy_above_the_lowest_kcal_per_mol": 2.75}

CS[C@H]1C[C@@]2(F)NCS[C@@]12S(=O)(=O)c1cc(F)nc([Si](C)(C)C)c1:

{"conformer": "1", "shape": "C1-S2-C3-C4 -178°; S9-C10-S11-O12 -172°; C10-S11-C14-C15 90°; N18-C19-Si20-C21 -59°", "energy_above_the_lowest_kcal_per_mol": 0.00}
{"conformer": "2", "shape": "C1-S2-C3-C4 75°; S9-C10-S11-O12 -173°; C10-S11-C14-C15 -95°; N18-C19-Si20-C21 -178°", "energy_above_the_lowest_kcal_per_mol": 1.38}
{"conformer": "3", "shape": "C1-S2-C3-C4 -177°; S9-C10-S11-O12 53°; C10-S11-C14-C15 91°; N18-C19-Si20-C21 62°", "energy_above_the_lowest_kcal_per_mol": 1.57}
{"conformer": "4", "shape": "C1-S2-C3-C4 -177°; S9-C10-S11-O12 51°; C10-S11-C14-C15 -95°; N18-C19-Si20-C21 0°", "energy_above_the_lowest_kcal_per_mol": 2.53}
{"conformer": "5", "shape": "C1-S2-C3-C4 75°; S9-C10-S11-O12 -52°; C10-S11-C14-C15 -91°; N18-C19-Si20-C21 179°", "energy_above_the_lowest_kcal_per_mol": 2.79}